Computed deprotonation enthalpies of CC(=O)COC(=O)Cc1ccccc1 (gas phase, 298.15 K, ±0.03 eV):

ion formed: atom | deprotonation enthalpy (eV)
CC(=O)COC(=O)[CH-]c1ccccc1: C | 14.956
CC(=O)[CH-]OC(=O)Cc1ccccc1: C | 15.494
[CH2-]C(=O)COC(=O)Cc1ccccc1: C | 15.523